**Conformers, computed (gas phase, atoms numbered as in the SMILES, hydrogens last, from a machine-learned potential, ±0.4 kJ/mol)**

O=C(CF)CCC(=O)c1ccc(Cl)cc1:

conformer: shape, energy above the lowest (kJ/mol)
- 1: O1-C2-C3-F4 164°; O1-C2-C5-C6 23°; C2-C5-C6-C7 66°; C5-C6-C7-O8 2°; C6-C7-C9-C10 2°, 0.00
- 2: O1-C2-C3-F4 -166°; O1-C2-C5-C6 -16°; C2-C5-C6-C7 -67°; C5-C6-C7-O8 -6°; C6-C7-C9-C10 -176°, 0.11
- 3: O1-C2-C3-F4 -180°; O1-C2-C5-C6 1°; C2-C5-C6-C7 -179°; C5-C6-C7-O8 0°; C6-C7-C9-C10 -178°, 4.63
- 4: O1-C2-C3-F4 -173°; O1-C2-C5-C6 -2°; C2-C5-C6-C7 -67°; C5-C6-C7-O8 -37°; C6-C7-C9-C10 -28°, 4.93

C[C@H]1N[C@H]2CCCCC[C@H](Cl)[C@H]12:

- 1: differs in other angles, 0.00
- 2: differs in other angles, 8.68
- 3: differs in other angles, 20.98

C[C@H]1N[C@H]2CCCCC[C@@H](Cl)[C@H]12:

- 1: differs in other angles, 0.00
- 2: differs in other angles, 1.54
- 3: differs in other angles, 9.01
- 4: differs in other angles, 9.47
- 5: differs in other angles, 21.11

C[C@H]1N[C@@H]2CCCCC[C@H](Cl)[C@@H]12:

- 1: differs in other angles, 0.00
- 2: differs in other angles, 5.63
- 3: differs in other angles, 5.96
- 4: differs in other angles, 12.19
- 5: differs in other angles, 25.05

CP(C)c1n[nH]c(C(=O)O[C@H]2CCCSC2)c1C(=O)F:

- 1: C1-P2-C4-N5 105°; N6-C7-C8-O9 8°; C7-C8-O10-C11 179°; C8-O10-C11-C12 159°; C7-C17-C18-O19 -160°; O10 on C11 axial, 0.00
- 2: C1-P2-C4-N5 3°; N6-C7-C8-O9 17°; C7-C8-O10-C11 -176°; C8-O10-C11-C12 82°; C7-C17-C18-O19 18°; O10 on C11 equatorial, 0.79
- 3: C1-P2-C4-N5 114°; N6-C7-C8-O9 141°; C7-C8-O10-C11 160°; C8-O10-C11-C12 165°; C7-C17-C18-O19 175°; O10 on C11 axial, 4.82
- 4: C1-P2-C4-N5 106°; N6-C7-C8-O9 16°; C7-C8-O10-C11 -178°; C8-O10-C11-C12 81°; C7-C17-C18-O19 -162°, 18.24
- 5: C1-P2-C4-N5 -102°; N6-C7-C8-O9 162°; C7-C8-O10-C11 177°; C8-O10-C11-C12 -64°; C7-C17-C18-O19 -20°; O10 on C11 equatorial, 19.03

C/C(=C/C(C)(C)C)c1ccc(Cl)cc1:

- 1: C2-C3-C4-C5 143°; C1-C2-C8-C9 -98°, 0.00
- 2: C2-C3-C4-C5 -133°; C1-C2-C8-C9 92°, 0.38
- 3: C2-C3-C4-C5 126°; C1-C2-C8-C9 87°, 0.51
- 4: C2-C3-C4-C5 58°; C1-C2-C8-C9 84°, 2.05